Electron affinities of radicals, computed (isolated molecules, 298.15 K, ±0.5 kcal/mol)

radical	anion	electron affinity (kcal/mol)
N#CC1=CC(Cl)=C[N]1	N#Cc1cc(Cl)c[n-]1	78.0